Relaxed molecules: computed positions (Å); atoms in the order of the SMILES, hydrogens last

O=C(O)[C@@H]1NC(=O)[C@H]1O

Positions:
O1 -0.72 1.91 -1.34
C2 -0.35 1.59 -0.24
O3 -0.63 2.27 0.88
C4 0.46 0.36 0.08
N5 0.88 -0.40 -1.09
C6 0.21 -1.55 -0.78
O7 0.15 -2.63 -1.29
C8 -0.39 -0.90 0.49
O9 -0.18 -1.49 1.73
H10 -1.17 3.03 0.62
H11 1.25 0.59 0.79
H12 1.29 -0.09 -1.95
H13 -1.46 -0.72 0.38
H14 0.65 -1.97 1.71

Bonds of each atom but hydrogen, with their lengths:
O1: C2 1.20
C2: O1 1.20, O3 1.34, C4 1.51
O3: C2 1.34, H10 0.97
C4: C2 1.51, N5 1.46, C8 1.57, H11 1.09
N5: C4 1.46, C6 1.37, H12 1.00
C6: N5 1.37, O7 1.20, C8 1.55
O7: C6 1.20
C8: C4 1.57, C6 1.55, O9 1.39, H13 1.09
O9: C8 1.39, H14 0.96

Double bonds: O1=C2, C6=O7

C#CC[C@H]1C(=O)OC[C@H]1C=C

Positions:
C1 -2.02 -0.47 2.59
C2 -1.00 -0.77 2.03
C3 0.24 -1.09 1.34
C4 0.82 0.14 0.65
C5 2.16 -0.13 0.00
O6 3.00 -0.93 0.32
O7 2.31 0.69 -1.07
C8 1.14 1.52 -1.21
C9 0.02 0.76 -0.50
C10 -0.59 -0.27 -1.40
C11 -1.91 -0.43 -1.57
H12 -2.92 -0.22 3.10
H13 0.98 -1.49 2.04
H14 0.05 -1.87 0.60
H15 1.00 0.91 1.40
H16 0.97 1.65 -2.27
H17 1.34 2.48 -0.74
H18 -0.75 1.43 -0.13
H19 0.10 -0.92 -1.93
H20 -2.30 -1.18 -2.23
H21 -2.61 0.20 -1.04

Bonds of each atom but hydrogen, with their lengths:
C1: C2 1.20, H12 1.06
C2: C1 1.20, C3 1.45
C3: C2 1.45, C4 1.52, H13 1.09, H14 1.09
C4: C3 1.52, C5 1.51, C9 1.53, H15 1.09
C5: C4 1.51, O6 1.20, O7 1.36
O6: C5 1.20
O7: C5 1.36, C8 1.44
C8: O7 1.44, C9 1.53, H16 1.08, H17 1.09
C9: C4 1.53, C8 1.53, C10 1.50, H18 1.09
C10: C9 1.50, C11 1.34, H19 1.09
C11: C10 1.34, H20 1.07, H21 1.08

Double bonds: C5=O6, C10=C11
Triple bond: C1#C2

C=C[C@H](CC)S/C=C/CF

Positions:
C1 1.23 -1.03 -1.65
C2 1.43 -0.19 -0.63
C3 0.47 0.88 -0.22
C4 1.13 2.25 -0.14
C5 1.61 2.74 -1.50
S6 -0.20 0.53 1.44
C7 -1.02 -0.99 1.15
C8 -2.06 -1.41 1.87
C9 -2.64 -2.76 1.68
F10 -3.98 -2.66 1.31
H11 1.96 -1.79 -1.90
H12 0.34 -0.96 -2.26
H13 2.33 -0.27 -0.03
H14 -0.37 0.91 -0.92
H15 0.42 2.96 0.28
H16 1.98 2.20 0.56
H17 2.07 3.73 -1.42
H18 2.34 2.06 -1.93
H19 0.78 2.82 -2.20
H20 -0.58 -1.62 0.38
H21 -2.50 -0.78 2.63
H22 -2.62 -3.34 2.60
H23 -2.12 -3.31 0.89

Bonds of each atom but hydrogen, with their lengths:
C1: C2 1.34, H11 1.08, H12 1.08
C2: C1 1.34, C3 1.49, H13 1.08
C3: C2 1.49, C4 1.52, S6 1.82, H14 1.09
C4: C3 1.52, C5 1.52, H15 1.09, H16 1.10
C5: C4 1.52, H17 1.09, H18 1.09, H19 1.09
S6: C3 1.82, C7 1.75
C7: S6 1.75, C8 1.33, H20 1.09
C8: C7 1.33, C9 1.48, H21 1.08
C9: C8 1.48, F10 1.39, H22 1.09, H23 1.09
F10: C9 1.39

Double bonds: C1=C2, C7=C8

C3 [C@H]: H14, C4, S6 anticlockwise seen from C2
C7=C8 E: S6 and C9 on opposite sides

O=C(Cc1ccccc1)O/N=C\CO

Positions:
O1 0.73 -2.28 -0.74
C2 0.66 -1.79 0.36
C3 1.67 -0.84 0.96
C4 1.25 0.57 0.62
C5 1.38 1.04 -0.69
C6 0.93 2.31 -1.03
C7 0.35 3.13 -0.06
C8 0.22 2.66 1.24
C9 0.66 1.39 1.58
O10 -0.39 -1.93 1.20
N11 -1.40 -2.86 0.76
C12 -2.12 -2.40 -0.19
C13 -2.00 -1.11 -0.95
O14 -1.54 -1.39 -2.26
H15 1.70 -0.98 2.04
H16 2.63 -1.08 0.52
H17 1.82 0.40 -1.44
H18 1.04 2.67 -2.04
H19 0.00 4.12 -0.32
H20 -0.23 3.29 2.00
H21 0.55 1.02 2.59
H22 -2.89 -3.09 -0.50
H23 -2.99 -0.66 -1.05
H24 -1.36 -0.40 -0.43
H25 -0.67 -1.79 -2.16

Bonds of each atom but hydrogen, with their lengths:
O1: C2 1.21
C2: O1 1.21, C3 1.51, O10 1.35
C3: C2 1.51, C4 1.51, H15 1.09, H16 1.08
C4: C3 1.51, C5 1.40, C9 1.39
C5: C4 1.40, C6 1.39, H17 1.08
C6: C5 1.39, C7 1.40, H18 1.08
C7: C6 1.40, C8 1.39, H19 1.08
C8: C7 1.39, C9 1.39, H20 1.08
C9: C4 1.39, C8 1.39, H21 1.08
O10: C2 1.35, N11 1.44
N11: O10 1.44, C12 1.28
C12: N11 1.28, C13 1.50, H22 1.08
C13: C12 1.50, O14 1.42, H23 1.09, H24 1.09
O14: C13 1.42, H25 0.96

Double bonds: O1=C2, N11=C12
Aromatic bonds: C4:C5, C4:C9, C5:C6, C6:C7, C7:C8, C8:C9

N11=C12 Z: O10 and C13 on the same side

C[S@](=O)/C=[O+]\[O-]

Positions:
C1 -0.02 1.19 -0.55
S2 0.99 0.06 0.43
O3 2.17 -0.31 -0.36
C4 -0.12 -1.33 0.29
O5 -1.18 -1.37 0.98
O6 -1.47 -0.23 1.65
H7 -1.00 1.27 -0.10
H8 -0.05 0.81 -1.57
H9 0.51 2.14 -0.52
H10 0.17 -2.22 -0.25

Bonds of each atom but hydrogen, with their lengths:
C1: S2 1.80, H7 1.08, H8 1.09, H9 1.09
S2: C1 1.80, O3 1.47, C4 1.78
O3: S2 1.47
C4: S2 1.78, O5 1.27, H10 1.08
O5: C4 1.27, O6 1.35
O6: O5 1.35

Double bonds: S2=O3, C4=O5

C4=O5 Z: S2 and O6 on the same side

CC#C[C@H](C=O)CN

Positions:
C1 0.62 -2.25 -2.56
C2 0.18 -1.29 -1.55
C3 -0.19 -0.52 -0.70
C4 -0.61 0.46 0.31
C5 -0.41 1.85 -0.28
O6 0.25 2.71 0.24
C7 0.13 0.29 1.63
N8 -0.46 1.16 2.64
H9 -0.20 -2.91 -2.84
H10 1.43 -2.86 -2.18
H11 0.96 -1.73 -3.45
H12 -1.68 0.35 0.49
H13 -0.92 2.02 -1.24
H14 1.20 0.46 1.46
H15 0.01 -0.75 1.95
H16 -0.15 2.11 2.49
H17 -0.15 0.89 3.56

Bonds of each atom but hydrogen, with their lengths:
C1: C2 1.46, H9 1.09, H10 1.08, H11 1.09
C2: C1 1.46, C3 1.21
C3: C2 1.21, C4 1.47
C4: C3 1.47, C5 1.52, C7 1.52, H12 1.09
C5: C4 1.52, O6 1.20, H13 1.10
O6: C5 1.20
C7: C4 1.52, N8 1.46, H14 1.10, H15 1.09
N8: C7 1.46, H16 1.01, H17 1.01

Double bond: C5=O6
Triple bond: C2#C3

C4 [C@H]: H12, C5, C7 anticlockwise seen from C3

CC[C@H](O)C(=O)CCF

Positions:
C1 -2.44 1.09 -0.79
C2 -1.29 0.19 -0.36
C3 0.06 0.76 -0.81
O4 0.11 0.87 -2.21
C5 1.18 -0.13 -0.31
O6 1.84 -0.77 -1.10
C7 1.47 -0.19 1.17
C8 1.53 -1.62 1.66
F9 0.25 -2.17 1.58
H10 -2.42 1.25 -1.86
H11 -3.40 0.65 -0.52
H12 -2.37 2.06 -0.30
H13 -1.40 -0.80 -0.81
H14 -1.30 0.05 0.72
H15 0.19 1.75 -0.36
H16 0.78 0.23 -2.49
H17 0.74 0.38 1.74
H18 2.45 0.27 1.32
H19 1.85 -1.67 2.70
H20 2.19 -2.21 1.03

Bonds of each atom but hydrogen, with their lengths:
C1: C2 1.52, H10 1.08, H11 1.09, H12 1.09
C2: C1 1.52, C3 1.53, H13 1.09, H14 1.09
C3: C2 1.53, O4 1.41, C5 1.52, H15 1.10
O4: C3 1.41, H16 0.97
C5: C3 1.52, O6 1.21, C7 1.51
O6: C5 1.21
C7: C5 1.51, C8 1.51, H17 1.09, H18 1.09
C8: C7 1.51, F9 1.40, H19 1.09, H20 1.09
F9: C8 1.40

Double bond: C5=O6

C3 [C@H]: H15, O4, C5 anticlockwise seen from C2

C=C[C@H](O)O/C=C\c1cccs1

Positions:
C1 -1.66 3.05 2.21
C2 -1.25 2.44 1.10
C3 -1.91 1.21 0.55
O4 -2.72 0.54 1.46
O5 -0.85 0.39 0.07
C6 -1.25 -0.69 -0.64
C7 -0.36 -1.54 -1.17
C8 1.08 -1.47 -1.06
C9 1.96 -2.38 -1.60
C10 3.32 -2.07 -1.34
C11 3.46 -0.93 -0.61
S12 1.94 -0.22 -0.23
H13 -2.51 2.68 2.77
H14 -1.16 3.94 2.57
H15 -0.41 2.81 0.53
H16 -2.57 1.46 -0.29
H17 -2.19 0.37 2.24
H18 -2.32 -0.83 -0.75
H19 -0.76 -2.38 -1.72
H20 1.63 -3.25 -2.15
H21 4.16 -2.67 -1.68
H22 4.37 -0.46 -0.27

Bonds of each atom but hydrogen, with their lengths:
C1: C2 1.33, H13 1.08, H14 1.08
C2: C1 1.33, C3 1.50, H15 1.08
C3: C2 1.50, O4 1.39, O5 1.42, H16 1.10
O4: C3 1.39, H17 0.96
O5: C3 1.42, C6 1.35
C6: O5 1.35, C7 1.34, H18 1.08
C7: C6 1.34, C8 1.45, H19 1.08
C8: C7 1.45, C9 1.38, S12 1.73
C9: C8 1.38, C10 1.42, H20 1.08
C10: C9 1.42, C11 1.36, H21 1.09
C11: C10 1.36, S12 1.72, H22 1.08
S12: C8 1.73, C11 1.72

Double bonds: C1=C2, C6=C7
Aromatic bonds: C8:C9, C8:S12, C9:C10, C10:C11, C11:S12

C3 [C@H]: H16, O4, O5 anticlockwise seen from C2
C6=C7 Z: O5 and C8 on the same side